# Electron affinities of radicals (computed, gas phase, 298.15 K, machine-learned potential, ±0.5 kcal/mol)

radical: anion; electron affinity (kcal/mol)
CC[CH]C(=O)Nc1cccc(C)c1: CC[CH-]C(=O)Nc1cccc(C)c1; 40.7
CC(=O)[CH]C1=NOCC1: CC(=O)[CH-]C1=NOCC1; 50.5
[CH2]C(=O)CC1=NOCC1: [CH2-]C(=O)CC1=NOCC1; 53.0
C=CC([CH]C(=O)O)OC=Cc1ccc(OC)cc1: C=CC([CH-]C(=O)O)OC=Cc1ccc(OC)cc1; 56.4
COCC1[CH]C(=O)OC1=O: COCC1[CH-]C(=O)OC1=O; 59.7
CCCC(=O)[N]c1cccc(C)c1: CCCC(=O)[N-]c1cccc(C)c1; 61.3
COC[C]1CC(=O)OC1=O: COC[C-]1CC(=O)OC1=O; 62.1
N#Cc1cc(C2CC2)cc([S])n1: N#Cc1cc(C2CC2)cc([S-])n1; 71.4
C=CC(CC([O])=O)OC=Cc1ccc(OC)cc1: C=CC(CC(=O)[O-])OC=Cc1ccc(OC)cc1; 87.5